Computed electron affinities of radicals (isolated molecules, 298.15 K, machine-learned potential, ±0.6 kcal/mol):

radical: anion; electron affinity (kcal/mol)
[O]c1cncc(Br)c1: [O-]c1cncc(Br)c1; 68.1
COC(=O)C=CC=CB([O])O: COC(=O)C=CC=CB([O-])O; 80.1
[CH2]S(=O)(=O)c1nnsc1OCC=O: [CH2-]S(=O)(=O)c1nnsc1OCC=O; 68.8
CS(=O)(=O)c1nnsc1O[CH]C=O: CS(=O)(=O)c1nnsc1O[CH-]C=O; 71.5
[C]#Cc1ccc2cc(CN)oc2c1: [C-]#Cc1ccc2cc(CN)oc2c1; 73.1
C#Cc1ccc2cc(C[NH])oc2c1: C#Cc1ccc2cc(C[NH-])oc2c1; 30.6
C=C(C)C=N[NH]: C=C(C)C=N[NH-]; 35.8